Calculated bonds broken and formed (isolated molecules, 298.15 K, bond dissociation enthalpies in kJ/mol, ±3 kJ/mol)

CC(C)(C)C1CCC(C(F)(F)F)C(Cl)C1 + hydrogen chloride (Cl) → CC(C)(C)C1CCC(C(F)(F)F)C(Cl)C1Cl + hydrogen ([H][H]): ΔH 64 kJ/mol
  broken: C-H in CC(C)(C)C1CCC(C(F)(F)F)C(Cl)C1 410, Cl-H in hydrogen chloride (Cl) 431
  formed: C-Cl in CC(C)(C)C1CCC(C(F)(F)F)C(Cl)C1Cl 342, H-H in hydrogen ([H][H]) 435